Isomers of C11H13N4O2PS, computed (gas phase, 298.15 K, machine-learned potential, ±0.8 kcal/mol)

{"isomer": "CSc1ncc(NC(=O)c2cc(P(C)C)cnn2)o1", "relative_enthalpy_kcal_per_mol": 0.0}
{"isomer": "COc1ccccc1/N=C(\\O)C[P@@](C)c1nnns1", "relative_enthalpy_kcal_per_mol": 14.5}
{"isomer": "CP(C)c1ccc(CCO)c(C(=O)c2nnns2)n1", "relative_enthalpy_kcal_per_mol": 16.2}